## Computed bond dissociation enthalpies (isolated molecules, 298.15 K, machine-learned potential, ±2 kJ/mol)

### CC(=O)Nc1ccc(F)o1

| bond | radicals formed | bond dissociation enthalpy (kJ/mol) |
| --- | --- | --- |
| C-C | [CH3] + O=[C]Nc1ccc(F)o1 | 375 |
| C-N | C[C]=O + [NH]c1ccc(F)o1 | 290 |
| C-N | CC([NH])=O + Fc1cc[c]o1 | 491 |
| C-F | CC(=O)Nc1cc[c]o1 + [F] | 545 |
| C-H | [CH2]C(=O)Nc1ccc(F)o1 + [H] | 409 |
| N-H | CC(=O)[N]c1ccc(F)o1 + [H] | 350 |
| C-H | CC(=O)Nc1[c]cc(F)o1 + [H] | 510 |
| C-H | CC(=O)Nc1c[c]c(F)o1 + [H] | 510 |

### CC(=O)c1cccc(C(C)(C)C)n1

| bond | radicals formed | bond dissociation enthalpy (kJ/mol) |
| --- | --- | --- |
| C-C | [CH3] + CC(C)(C)c1cccc([C]=O)n1 | 370 |
| C-C | C[C]=O + CC(C)(C)c1ccc[c]n1 | 391 |
| C-C | CC(=O)c1ccc[c]n1 + C[C](C)C | 404 |
| C-C | C[C](C)c1cccc(C(C)=O)n1 + [CH3] | 321 |
| C-H | [CH2]C(=O)c1cccc(C(C)(C)C)n1 + [H] | 400 |
| C-H | CC(=O)c1[c]ccc(C(C)(C)C)n1 + [H] | 482 |
| C-H | CC(=O)c1c[c]cc(C(C)(C)C)n1 + [H] | 468 |
| C-H | CC(=O)c1cc[c]c(C(C)(C)C)n1 + [H] | 469 |
| C-H | [CH2]C(C)(C)c1cccc(C(C)=O)n1 + [H] | 428 |